# Bonds broken and formed, calculated (gas phase, 298.15 K, bond dissociation enthalpies in kJ/mol, ±2 kJ/mol)

C#CCNC(=O)CBr + S -> C#CCNC(=O)CS + Br: ΔH -6.2 kJ/mol
  broken: C-Br in C#CCNC(=O)CBr 276.9, S-H in S 380.5
  formed: C-S in C#CCNC(=O)CS 298.9, Br-H in Br 364.7

C#CCNC(=O)CC#N + Br -> N#CCBr + C#CCNC=O: ΔH 62.2 kJ/mol
  broken: C-C in C#CCNC(=O)CC#N 335.4, Br-H in Br 364.7
  formed: C-Br in N#CCBr 242.7, C-H in C#CCNC=O 395.2

C#CCNC(=O)CC(C)=O + Cl -> C#CC(Cl)NC(=O)CC(C)=O + [H][H]: ΔH 68.6 kJ/mol
  broken: C-H in C#CCNC(=O)CC(C)=O 343.1, Cl-H in Cl 431.1
  formed: C-Cl in C#CC(Cl)NC(=O)CC(C)=O 270.2, H-H in [H][H] 435.4